# Calculated proton affinities (gas phase, 298.15 K, machine-learned potential, ±3 kJ/mol)

## C=COC(C=Cc1ccc(Cl)cc1)C(F)F

ion formed: atom, proton affinity (kJ/mol)
- C=C[OH+]C(C=Cc1ccc(Cl)cc1)C(F)F: O, 784

## C=COC(C=Cc1ccc(Cl)cc1)COC

- C=COC(C=Cc1ccc(Cl)cc1)C[OH+]C: O, 844
- C=C[OH+]C(C=Cc1ccc(Cl)cc1)COC: O, 844